# Bonds broken and formed (calculated, isolated molecules, 298.15 K, bond dissociation enthalpies in kJ/mol, from a machine-learned potential, ±2 kJ/mol)

CCc1ccc(SC)nc1 + F (hydrogen fluoride) → CF (fluoromethane) + CSc1ccc(C)cn1; broken C-C in CCc1ccc(SC)nc1 322, F-H in F (hydrogen fluoride) 570; formed C-F in CF (fluoromethane) 461, C-H in CSc1ccc(C)cn1 373; ΔH 892 - 834 = 58 kJ/mol

CN(C)c1ccc(-c2ccccc2)nc1 + CCl (chloromethane) → Cc1ccccc1 (toluene) + CN(C)c1ccc(Cl)nc1; broken C-C in CN(C)c1ccc(-c2ccccc2)nc1 482, C-Cl in CCl (chloromethane) 350; formed C-C in Cc1ccccc1 (toluene) 431, C-Cl in CN(C)c1ccc(Cl)nc1 393; ΔH 832 - 824 = 8 kJ/mol